**Computed proton affinities (isolated molecules, 298.15 K, ±0.6 kcal/mol)**

**CNCN(c1ccc(OC(F)(F)F)cc1O)C(C(F)F)N(C)C**

{"ion_formed": "C[NH2+]CN(c1ccc(OC(F)(F)F)cc1O)C(C(F)F)N(C)C", "atom": "N", "proton_affinity_kcal_per_mol": 236.6}
{"ion_formed": "CNCN(c1ccc(OC(F)(F)F)cc1O)C(C(F)F)[NH+](C)C", "atom": "N", "proton_affinity_kcal_per_mol": 236.1}
{"ion_formed": "CNC[NH+](c1ccc(OC(F)(F)F)cc1O)C(C(F)F)N(C)C", "atom": "N", "proton_affinity_kcal_per_mol": 227.2}
{"ion_formed": "CNCN(c1ccc([OH+]C(F)(F)F)cc1O)C(C(F)F)N(C)C", "atom": "O", "proton_affinity_kcal_per_mol": 177.6}

**CNCN(c1nc(O)n[nH]1)c1ncc(S(C)(=O)=O)o1**

{"ion_formed": "CNCN(c1[nH]nc(O)[nH+]1)c1ncc(S(C)(=O)=O)o1", "atom": "N", "proton_affinity_kcal_per_mol": 222.6}
{"ion_formed": "C[NH2+]CN(c1nc(O)n[nH]1)c1ncc(S(C)(=O)=O)o1", "atom": "N", "proton_affinity_kcal_per_mol": 221.0}
{"ion_formed": "CNCN(c1nc(O)n[nH]1)c1[nH+]cc(S(C)(=O)=O)o1", "atom": "N", "proton_affinity_kcal_per_mol": 219.4}
{"ion_formed": "CNCN(c1nc(O)[nH+][nH]1)c1ncc(S(C)(=O)=O)o1", "atom": "N", "proton_affinity_kcal_per_mol": 218.8}
{"ion_formed": "CNCN(c1nc([OH2+])n[nH]1)c1ncc(S(C)(=O)=O)o1", "atom": "O", "proton_affinity_kcal_per_mol": 173.7}

**CNCOC(=O)c1ccc2sncc2c1**

{"ion_formed": "C[NH2+]COC(=O)c1ccc2sncc2c1", "atom": "N", "proton_affinity_kcal_per_mol": 219.1}
{"ion_formed": "CNCOC(=O)c1ccc2s[nH+]cc2c1", "atom": "N", "proton_affinity_kcal_per_mol": 213.0}

**CNCOC(=O)c1ccnc2ncncc12**

{"ion_formed": "CNCOC(=O)c1ccnc2[nH+]cncc12", "atom": "N", "proton_affinity_kcal_per_mol": 223.8}
{"ion_formed": "CNCOC(=O)c1cc[nH+]c2ncncc12", "atom": "N", "proton_affinity_kcal_per_mol": 222.7}
{"ion_formed": "CNCOC(=O)c1ccnc2nc[nH+]cc12", "atom": "N", "proton_affinity_kcal_per_mol": 221.1}
{"ion_formed": "C[NH2+]COC(=O)c1ccnc2ncncc12", "atom": "N", "proton_affinity_kcal_per_mol": 213.6}